## Bond strengths, computed (gas phase, 298.15 K, ±2 kJ/mol)

### OCC1C=CC=CC=C1

| bond | radicals formed | bond dissociation enthalpy (kJ/mol) |
| --- | --- | --- |
| C-C | [CH2]O + [CH]1C=CC=CC=C1 | 253 |
| C-H | OC[C]1C=CC=CC=C1 + [H] | 307 |
| C-O | [OH] + [CH2]C1C=CC=CC=C1 | 394 |
| C-H | O[CH]C1C=CC=CC=C1 + [H] | 398 |
| O-H | [O]CC1C=CC=CC=C1 + [H] | 437 |
| C-H | OCC1C=[C]C=CC=C1 + [H] | 447 |
| C-H | OCC1C=C[C]=CC=C1 + [H] | 450 |
| C-H | OCC1[C]=CC=CC=C1 + [H] | 452 |

### COCc1ccnc(O)c1

| bond | radicals formed | bond dissociation enthalpy (kJ/mol) |
| --- | --- | --- |
| C-O | C[O] + [CH2]c1ccnc(O)c1 | 309 |
| C-H | CO[CH]c1ccnc(O)c1 + [H] | 348 |
| C-O | [CH3] + [O]Cc1ccnc(O)c1 | 350 |
| C-H | [CH2]OCc1ccnc(O)c1 + [H] | 405 |
| O-H | COCc1ccnc([O])c1 + [H] | 405 |
| C-C | [CH2]OC + Oc1c[c]ccn1 | 415 |
| C-H | COCc1c[c]nc(O)c1 + [H] | 454 |
| C-H | COCc1[c]cnc(O)c1 + [H] | 480 |
| C-H | COCc1[c]c(O)ncc1 + [H] | 480 |
| C-O | COCc1c[c]ncc1 + [OH] | 482 |

### CP(C)c1cscn1

| bond | radicals formed | bond dissociation enthalpy (kJ/mol) |
| --- | --- | --- |
| C-P | [CH3] + C[P]c1cscn1 | 299 |
| C-P | C[P]C + [c]1cscn1 | 373 |
| C-H | [CH2]P(C)c1cscn1 + [H] | 414 |
| C-H | CP(C)c1cs[c]n1 + [H] | 463 |
| C-H | CP(C)c1[c]scn1 + [H] | 498 |